# Effects of one substituent, calculated (isolated molecules, 298.15 K, machine-learned potential, ±2 kJ/mol)

## Bond dissociation enthalpy

substituent: molecule | product | bond dissociation enthalpy (kJ/mol)
H: CC(=O)CP(C)C | C[C]=O + [CH2]P(C)C | 333
acetyl: CC(=O)CC(=O)CP(C)C | CC(=O)C[C]=O + [CH2]P(C)C | 337
4-chlorophenyl: CP(C)CC(=O)Cc1ccc(Cl)cc1 | [CH2]P(C)C + O=[C]Cc1ccc(Cl)cc1 | 339
methylthio: CSCC(=O)CP(C)C | CSC[C]=O + [CH2]P(C)C | 339
hydroxymethyl: CP(C)CC(=O)CCO | [CH2]P(C)C + O=[C]CCO | 340
methoxycarbonyl: COC(=O)CC(=O)CP(C)C | COC(=O)C[C]=O + [CH2]P(C)C | 341
2-furyl: CP(C)CC(=O)Cc1ccco1 | [CH2]P(C)C + O=[C]Cc1ccco1 | 342

substituent: molecule | product | bond dissociation enthalpy (kJ/mol)
vinyl: C=CCNS(=O)(=O)CC=C | [CH2]C=C + C=CCS([NH])(=O)=O | 312
ethynyl: C#CCNS(=O)(=O)CC=C | C#C[CH2] + C=CCS([NH])(=O)=O | 319
phenyl: C=CCS(=O)(=O)NCc1ccccc1 | C=CCS([NH])(=O)=O + [CH2]c1ccccc1 | 326
cyano: C=CCS(=O)(=O)NCC#N | C=CCS([NH])(=O)=O + [CH2]C#N | 332
formyl: C=CCS(=O)(=O)NCC=O | C=CCS([NH])(=O)=O + [CH2]C=O | 343
methylthio: C=CCS(=O)(=O)NCSC | C=CCS([NH])(=O)=O + [CH2]SC | 345
mercapto: C=CCS(=O)(=O)NCS | C=CCS([NH])(=O)=O + [CH2]S | 349
dimethylamino: C=CCS(=O)(=O)NCN(C)C | C=CCS([NH])(=O)=O + [CH2]N(C)C | 351
methoxycarbonyl: C=CCS(=O)(=O)NCC(=O)OC | C=CCS([NH])(=O)=O + [CH2]C(=O)OC | 353
carboxy: C=CCS(=O)(=O)NCC(=O)O | C=CCS([NH])(=O)=O + [CH2]C(=O)O | 353
acetyl: C=CCS(=O)(=O)NCC(C)=O | C=CCS([NH])(=O)=O + [CH2]C(C)=O | 353
amino: C=CCS(=O)(=O)NCN | C=CCS([NH])(=O)=O + [CH2]N | 361
carbamoyl: C=CCS(=O)(=O)NCC(N)=O | C=CCS([NH])(=O)=O + [CH2]C(N)=O | 361
cyclopropyl: C=CCS(=O)(=O)NCC1CC1 | C=CCS([NH])(=O)=O + [CH2]C1CC1 | 366
acetamido: C=CCS(=O)(=O)NCNC(C)=O | C=CCS([NH])(=O)=O + [CH2]NC(C)=O | 367
H: C=CCS(=O)(=O)NC | C=CCS([NH])(=O)=O + [CH3] | 369
chloro: C=CCS(=O)(=O)NCCl | C=CCS([NH])(=O)=O + [CH2]Cl | 370
methyl: C=CCS(=O)(=O)NCC | C=CCS([NH])(=O)=O + [CH2]C | 373
bromo: C=CCS(=O)(=O)NCBr | C=CCS([NH])(=O)=O + [CH2]Br | 374
nitro: C=CCS(=O)(=O)NC[N+](=O)[O-] | C=CCS([NH])(=O)=O + [CH2][N+](=O)[O-] | 374
ethyl: C=CCS(=O)(=O)NCCC | C=CCS([NH])(=O)=O + [CH2]CC | 375
trifluoromethyl: C=CCS(=O)(=O)NCC(F)(F)F | C=CCS([NH])(=O)=O + [CH2]C(F)(F)F | 377
isopropyl: C=CCS(=O)(=O)NCC(C)C | C=CCS([NH])(=O)=O + [CH2]C(C)C | 377
methoxy: C=CCS(=O)(=O)NCOC | C=CCS([NH])(=O)=O + [CH2]OC | 379
tert-butyl: C=CCS(=O)(=O)NCC(C)(C)C | C=CCS([NH])(=O)=O + [CH2]C(C)(C)C | 381
hydroxymethyl: C=CCS(=O)(=O)NCCO | C=CCS([NH])(=O)=O + [CH2]CO | 381
benzyl: C=CCS(=O)(=O)NCCc1ccccc1 | C=CCS([NH])(=O)=O + [CH2]Cc1ccccc1 | 381
aminomethyl: C=CCS(=O)(=O)NCCN | C=CCS([NH])(=O)=O + [CH2]CN | 384
hydroxy: C=CCS(=O)(=O)NCO | C=CCS([NH])(=O)=O + [CH2]O | 384
acetoxy: C=CCS(=O)(=O)NCOC(C)=O | C=CCS([NH])(=O)=O + [CH2]OC(C)=O | 385
methylsulfonyl: C=CCS(=O)(=O)NCS(C)(=O)=O | C=CCS([NH])(=O)=O + [CH2]S(C)(=O)=O | 385
fluoro: C=CCS(=O)(=O)NCF | C=CCS([NH])(=O)=O + [CH2]F | 403

## Hydrogenation of the C=O bond with [H][H]

substituent: molecule | product | reaction enthalpy (kJ/mol)
difluoromethyl: O=C(O)CC(=O)C(F)F | O=C(O)CC(O)C(F)F | -103
carboxy: O=C(O)CC(=O)C(=O)O | O=C(O)CC(O)C(=O)O | -95
H: O=CCC(=O)O | O=C(O)CCO | -90
trimethylsilyl: C[Si](C)(C)C(=O)CC(=O)O | C[Si](C)(C)C(O)CC(=O)O | -85
fluoromethyl: O=C(O)CC(=O)CF | O=C(O)CC(O)CF | -84
propargyl: C#CCC(=O)CC(=O)O | C#CCC(O)CC(=O)O | -82
hydroxymethyl: O=C(O)CC(=O)CO | O=C(O)CC(O)CO | -79
4-pyridyl: O=C(O)CC(=O)c1ccncc1 | O=C(O)CC(O)c1ccncc1 | -78
dimethylphosphino: CP(C)C(=O)CC(=O)O | CP(C)C(O)CC(=O)O | -78
methyl: CC(=O)CC(=O)O | CC(O)CC(=O)O | -75
4-(trifluoromethyl)phenyl: O=C(O)CC(=O)c1ccc(C(F)(F)F)cc1 | O=C(O)CC(O)c1ccc(C(F)(F)F)cc1 | -75
isopropyl: CC(C)C(=O)CC(=O)O | CC(C)C(O)CC(=O)O | -73
cyclopropyl: O=C(O)CC(=O)C1CC1 | O=C(O)CC(O)C1CC1 | -61
4-methoxyphenyl: COc1ccc(C(=O)CC(=O)O)cc1 | COc1ccc(C(O)CC(=O)O)cc1 | -59
2-thienyl: O=C(O)CC(=O)c1cccs1 | O=C(O)CC(O)c1cccs1 | -58
4-aminophenyl: Nc1ccc(C(=O)CC(=O)O)cc1 | Nc1ccc(C(O)CC(=O)O)cc1 | -55